# Electron affinities of radicals, calculated (isolated molecules, 298.15 K, machine-learned potential, ±0.03 eV)

radical	anion	electron affinity (eV)
C=CC#CN(C#Cc1cnncn1)c1nnc(CC2=CC=C[N]2)o1	C=CC#CN(C#Cc1cnncn1)c1nnc(Cc2ccc[n-]2)o1	2.935
C=CC(=C)C1(B([O])O)SCC(C(F)F)C1Cl	C=CC(=C)C1(B([O-])O)SCC(C(F)F)C1Cl	3.702
C=CC(=C)C1[N]CNc2c1nnc(NC)c2OC(F)(F)F	C=CC(=C)C1[N-]CNc2c1nnc(NC)c2OC(F)(F)F	1.958
C=CC(=C)C1NC[N]c2c1nnc(NC)c2OC(F)(F)F	C=CC(=C)C1NC[N-]c2c1nnc(NC)c2OC(F)(F)F	2.804
C=CC(=C)C1NCNc2c1nnc([N]C)c2OC(F)(F)F	C=CC(=C)C1NCNc2c1nnc([N-]C)c2OC(F)(F)F	2.503
C=CC(=N[O])C1(C(C)=Cc2cccs2)CNC(Br)(Br)C1	C=CC(=N[O-])C1(C(C)=Cc2cccs2)CNC(Br)(Br)C1	2.382
C=CC(=O)C1(OC([NH])=O)C(N)(NC)C1(NC(C)=O)OCNN	C=CC(=O)C1(OC([NH-])=O)C(N)(NC)C1(NC(C)=O)OCNN	3.811
[CH2]C(=O)NC1(OCNN)C(N)(NC)C1(OC(N)=O)C(=O)C=C	C=CC(=O)C1(OC(N)=O)C(N)(NC)C1(NC([CH2-])=O)OCNN	2.591
C=CC(=O)C1(OC(N)=O)C(N)(NC)C1(NC(C)=O)OCN[NH]	C=CC(=O)C1(OC(N)=O)C(N)(NC)C1(NC(C)=O)OCN[NH-]	1.039
C=CC(Br)SC1=N[N]C(F)=C1C(C)=O	C=CC(Br)Sc1n[n-]c(F)c1C(C)=O	3.726
[CH2]C(=O)c1c(SC(Br)C=C)n[nH]c1F	C=CC(Br)Sc1n[nH]c(F)c1C([CH2-])=O	2.492
[CH2]C(=O)NC(C)(C=C)c1c(F)cc(Cl)c([N+](=O)[O-])c1S(N)(=O)=O	C=CC(C)(NC([CH2-])=O)c1c(F)cc(Cl)c([N+](=O)[O-])c1S(N)(=O)=O	2.449
C=CC(C)(NC(C)=O)c1c(F)cc(Cl)c([N+](=O)[O-])c1S([NH])(=O)=O	C=CC(C)(NC(C)=O)c1c(F)cc(Cl)c([N+](=O)[O-])c1S([NH-])(=O)=O	4.467
C=CC(C)(c1nccc2nnc([NH])nc12)C1CS1	C=CC(C)(c1nccc2nnc([NH-])nc12)C1CS1	3.294